# Geometry (calculated, gas phase, Å, at the energy minimum)

35
C12H19BO3
C 0.542 0.823 -0.012
C -0.936 -0.251 -1.662
H -0.348 -0.068 3.775
C 0.031 1.540 2.377
C 1.274 -1.508 -0.232
H 1.616 1.015 0.023
C 2.123 -2.224 -0.706
H 2.873 -2.837 -1.142
C -1.125 -0.896 -0.274
C 1.758 2.069 -2.549
C 0.289 -0.900 1.905
H -1.842 -0.285 0.286
H -3.551 -1.819 -0.184
H 0.175 2.827 0.638
H -0.521 1.897 -1.569
H 2.467 1.941 -3.361
C -0.174 1.825 0.897
H -0.431 -0.944 -2.336
H 1.096 1.609 2.622
H -1.877 0.038 -2.127
C 0.011 0.943 -1.458
C 0.253 -0.650 0.387
H 1.106 2.921 -2.769
O 1.015 0.877 -2.453
H 0.016 -3.275 -0.534
H -0.087 -1.906 2.105
H -1.544 0.083 2.504
H -1.247 1.813 0.683
O -0.922 -3.486 -0.484
H 1.335 -0.889 2.224
O -3.038 -2.619 -0.292
H -0.484 2.290 2.978
C -0.472 0.143 2.712
H 2.310 2.282 -1.628
B -1.692 -2.381 -0.342

Structure: C#C[C@@]12CCCC[C@@H]1[C@@H](OC)C[C@H]2B(O)O